# (CdTe)6 clusters by shape (±1.7 kJ/mol), computed

| shape | neighbours per atom | length × width × height (Å) | energy above the lowest (kJ/mol) |
| --- | --- | --- | --- |
| block of 2 × 2 × 3 atoms | 3.3 | 5.6 × 3.7 × 3.6 | 105 |
| flat ring | 2.0 | 10.3 × 9.0 × 0.1 | 227 |
| six-sided drum | 3.0 | 6.0 × 5.2 × 3.3 | 0 |

Lowest (Å):
Cd (2.24, -0.01, 0.25); Te (1.51, 2.59, -0.21); Cd (-1.10, 1.92, 0.24); Te (-2.99, -0.01, -0.22); Cd (-1.10, -1.94, 0.25); Te (1.51, -2.61, -0.20); Te (3.00, -0.00, 3.06); Cd (1.12, 1.93, 2.60); Te (-1.50, 2.59, 3.05); Cd (-2.23, -0.01, 2.59); Te (-1.49, -2.60, 3.06); Cd (1.12, -1.93, 2.61)